Enthalpies of isomers, calculated (gas phase, 298.15 K)

C13H13NO (±1 kJ/mol):

| isomer | ΔH relative to the lowest isomer listed (kJ/mol) |
| --- | --- |
| C#CC/C=C\c1cccc(NC(C)=O)c1 | 7.2 |
| C#CC/C=C/c1cccc(NC(C)=O)c1 | 0.0 |

C11H14FN3OS2 (±3 kJ/mol):

| isomer | ΔH relative to the lowest isomer listed (kJ/mol) |
| --- | --- |
| C=CO[C@]12C[C@H](Cc3cnc[nH]3)N[C@@]1(F)SCS2 | 86.0 |
| O=C(Nc1csnn1)[C@H]1C[C@H](F)[C@@H]2CCS[C@H]2C1 | 0.0 |

C5H9ClO2Si (±0.8 kJ/mol):

| isomer | ΔH relative to the lowest isomer listed (kJ/mol) |
| --- | --- |
| O=C([SiH3])/C=C\[C@H](O)CCl | 6.3 |
| O=C([SiH3])/C=C/[C@H](O)CCl | 0.0 |

C8H10ClN4O3P (±1.1 kJ/mol):

| isomer | ΔH relative to the lowest isomer listed (kJ/mol) |
| --- | --- |
| COC(=O)c1nc(Cl)nc(/C=N\OP(C)C)n1 | 18.2 |
| COC(=O)c1nc(Cl)nc(/C=N/OP(C)C)n1 | 0.0 |

C8H13N (±1.7 kJ/mol):

| isomer | ΔH relative to the lowest isomer listed (kJ/mol) |
| --- | --- |
| C(=N\CC1CC1)/C1CC1 | 168.4 |
| C=C(C)C/N=C/C1CC1 | 131.8 |
| C=CCN/C=C/C(=C)C | 109.2 |
| CC(C)(C)/C=C/CC#N | 0.0 |

C7H10O (±1.5 kJ/mol):

| isomer | ΔH relative to the lowest isomer listed (kJ/mol) |
| --- | --- |
| CC=C=CC[C@H]1CO1 | 172.9 |
| C#C/C(C)=C\COC | 161.4 |
| C#CC/C(C)=C/OC | 160.9 |
| C#CC/C=C(\C)OC | 154.4 |
| CC#C/C(C)=C/OC | 133.9 |
| CC#C/C=C(\C)OC | 113.9 |
| C=C/C(C)=C/[C@H]1CO1 | 108.4 |
| C#CCC/C(O)=C/C | 103.1 |
| CC#C/C=C(\C)CO | 97.1 |
| CC#CC/C(O)=C/C | 90.2 |
| C=C/C=C(\O)CC=C | 44.8 |
| C=C(C)/C(C)=C/C=O | 0.0 |

C12H11Cl (±1 kJ/mol):

| isomer | ΔH relative to the lowest isomer listed (kJ/mol) |
| --- | --- |
| C#CC/C=C(\C)c1ccc(Cl)cc1 | 3.6 |
| C#CC/C=C(/C)c1ccc(Cl)cc1 | 0.0 |

C5H10N2O3S (±2 kJ/mol):

| isomer | ΔH relative to the lowest isomer listed (kJ/mol) |
| --- | --- |
| CN(/C=C/[N+](=O)[O-])C[S@](C)=O | 379.9 |
| CC(=O)N/C(C[S@](C)=O)=N\O | 129.0 |
| CC(=O)N[C@H]1C[N@]1S(C)(=O)=O | 45.9 |
| CS(=O)(=O)C[C@](N)(C#N)CO | 42.1 |
| CC(=O)NCC(=N)S(C)(=O)=O | 0.0 |